## Bond dissociation enthalpies, calculated (isolated molecules, 298.15 K, ±0.5 kcal/mol)

### O=C1CC(S)CO1

bond: radicals formed | bond dissociation enthalpy (kcal/mol)
C-S: O=C1C[CH]CO1 + sulfanyl radical, [SH] | 72.3
C-H: O=C1[CH]C(S)CO1 + hydrogen atom, [H] | 94.7
C-H: O=C1C[C](S)CO1 + hydrogen atom, [H] | 93.1
S-H: O=C1CC([S])CO1 + hydrogen atom, [H] | 88.0
C-H: O=C1CC(S)[CH]O1 + hydrogen atom, [H] | 95.9

### O=C1CCCO1

C-H: O=C1[CH]CCO1 + hydrogen atom, [H] | 95.4
C-H: O=C1C[CH]CO1 + hydrogen atom, [H] | 98.7
C-H: O=C1CC[CH]O1 + hydrogen atom, [H] | 97.0

### O=C1OCCC1B(O)O

C-B: O=C1[CH]CCO1 + O[B]O | 103.2
B-O: O=C1OCCC1[B]O + hydroxyl radical, [OH] | 154.9
C-H: O=C1O[CH]CC1B(O)O + hydrogen atom, [H] | 97.6
C-H: O=C1OC[CH]C1B(O)O + hydrogen atom, [H] | 98.6
C-H: O=C1OCC[C]1B(O)O + hydrogen atom, [H] | 89.5
O-H: [O]B(O)C1CCOC1=O + hydrogen atom, [H] | 116.9

### O=C1OCCC1C(F)F

C-C: O=C1[CH]CCO1 + F[CH]F | 89.2
C-F: O=C1OCCC1[CH]F + fluorine atom, [F] | 121.1
C-H: O=C1O[CH]CC1C(F)F + hydrogen atom, [H] | 97.6
C-H: O=C1OC[CH]C1C(F)F + hydrogen atom, [H] | 99.5
C-H: O=C1OCC[C]1C(F)F + hydrogen atom, [H] | 95.3
C-H: O=C1OCCC1[C](F)F + hydrogen atom, [H] | 103.4

### O=C1OCCC1CCl

C-C: O=C1[CH]CCO1 + [CH2]Cl | 83.7
C-Cl: [CH2]C1CCOC1=O + chlorine atom, [Cl] | 84.9
C-H: O=C1O[CH]CC1CCl + hydrogen atom, [H] | 97.6
C-H: O=C1OC[CH]C1CCl + hydrogen atom, [H] | 99.8
C-H: O=C1OCC[C]1CCl + hydrogen atom, [H] | 92.6
C-H: O=C1OCCC1[CH]Cl + hydrogen atom, [H] | 98.8

### O=C1OCCC1CF

C-C: O=C1[CH]CCO1 + [CH2]F | 86.6
C-F: [CH2]C1CCOC1=O + fluorine atom, [F] | 112.7
C-H: O=C1O[CH]CC1CF + hydrogen atom, [H] | 97.6
C-H: O=C1OC[CH]C1CF + hydrogen atom, [H] | 99.6
C-H: O=C1OCC[C]1CF + hydrogen atom, [H] | 93.6
C-H: O=C1OCCC1[CH]F + hydrogen atom, [H] | 100.5

### O=C1OCCC1CO

C-C: O=C1[CH]CCO1 + [CH2]O | 84.1
C-O: [CH2]C1CCOC1=O + hydroxyl radical, [OH] | 96.7
C-H: O=C1O[CH]CC1CO + hydrogen atom, [H] | 97.7
C-H: O=C1OC[CH]C1CO + hydrogen atom, [H] | 99.4
C-H: O=C1OCC[C]1CO + hydrogen atom, [H] | 93.7
C-H: O=C1OCCC1[CH]O + hydrogen atom, [H] | 94.4
O-H: [O]CC1CCOC1=O + hydrogen atom, [H] | 107.5

### O=C1OCCC1O

C-O: O=C1[CH]CCO1 + hydroxyl radical, [OH] | 90.1
C-H: O=C1O[CH]CC1O + hydrogen atom, [H] | 98.0
C-H: O=C1OC[CH]C1O + hydrogen atom, [H] | 101.2
C-H: O=C1OCC[C]1O + hydrogen atom, [H] | 85.2
O-H: [O]C1CCOC1=O + hydrogen atom, [H] | 108.2